Bonds broken and formed (calculated, isolated molecules, 298.15 K, bond dissociation enthalpies in kcal/mol, ±0.6 kcal/mol):

CCc1nc2ccc(C(=O)OC)cc2[nH]1 + chloromethane, CCl -> methane, C + CCc1nc2cc(Cl)c(C(=O)OC)cc2[nH]1; broken H-C in CCc1nc2ccc(C(=O)OC)cc2[nH]1 113.9, C-Cl in chloromethane, CCl 83.6; formed H-C in methane, C 104.7, C-Cl in CCc1nc2cc(Cl)c(C(=O)OC)cc2[nH]1 91.6; ΔH 197.5 - 196.3 = 1.2 kcal/mol